Acidities (calculated, isolated molecules, 298.15 K, from a machine-learned potential, ±1.9 kJ/mol)

CS(=O)C1COC1=O

ion formed: atom | deprotonation enthalpy (kJ/mol)
- CS(=O)[C-]1COC1=O: C | 1449.5
- [CH2-]S(=O)C1COC1=O: C | 1520.1

CSC1COC1=O

- CS[C-]1COC1=O: C | 1488.6

C[Si](C)(C)C1COC1=O

- C[Si](C)(C)[C-]1COC1=O: C | 1498.4